Electron affinities of radicals, computed (isolated molecules, 298.15 K, machine-learned potential, ±0.5 kcal/mol)

| radical | anion | electron affinity (kcal/mol) |
| --- | --- | --- |
| N#C[CH]c1ncccn1 | N#C[CH-]c1ncccn1 | 57.6 |